Reaction enthalpies from bond strengths, calculated (gas phase, 298.15 K, bond dissociation enthalpies in kcal/mol, ±0.6 kcal/mol):

CC(C)C1CC(=O)N(Cc2ccccc2)C1 + [H][H] → C + CCC1CC(=O)N(Cc2ccccc2)C1; broken C-C in CC(C)C1CC(=O)N(Cc2ccccc2)C1 88.9, H-H in [H][H] 104.1; formed C-H in C 104.7, C-H in CCC1CC(=O)N(Cc2ccccc2)C1 99.0; ΔH 193.0 - 203.7 = -10.7 kcal/mol

CC(C)C1CC(=O)N(Cl)C1 + OO → CC(O)C1CC(=O)N(Cl)C1 + CO; broken C-C in CC(C)C1CC(=O)N(Cl)C1 89.0, O-O in OO 50.1; formed C-O in CC(O)C1CC(=O)N(Cl)C1 96.2, C-O in CO 91.8; ΔH 139.1 - 188.0 = -48.9 kcal/mol